Proton affinities, computed (isolated molecules, 298.15 K, machine-learned potential, ±2 kJ/mol)

COC(=O)COC(=O)NCN(C)C:

ion formed: atom | proton affinity (kJ/mol)
- COC(=O)COC(=O)NC[NH+](C)C: N | 988.4

COC(=O)COC(=O)NCNC(C)=O:

- COC(=O)COC(=O)NCNC(C)=[OH+]: O | 940.3
- COC(=O)COC(=[OH+])NCNC(C)=O: O | 917.3
- COC(=[OH+])COC(=O)NCNC(C)=O: O | 901.5

COC(=O)COC(=O)NCS(C)(=O)=O:

- COC(=[OH+])COC(=O)NCS(C)(=O)=O: O | 871.2
- COC(=O)COC(=[OH+])NCS(C)(=O)=O: O | 870.5
- COC(=O)C[OH+]C(=O)NCS(C)(=O)=O: O | 762.1

COC(=O)COC(=O)NCSC:

- COC(=O)COC(=[OH+])NCSC: O | 891.0
- COC(=O)COC(=O)NC[SH+]C: S | 872.8
- COC(=O)C[OH+]C(=O)NCSC: O | 776.6

COC(=O)COC(=O)NC[N+](=O)[O-]:

- COC(=O)COC(=[OH+])NC[N+](=O)[O-]: O | 854.0
- COC(=[OH+])COC(=O)NC[N+](=O)[O-]: O | 849.1
- C[OH+]C(=O)COC(=O)NC[N+](=O)[O-]: O | 779.8

COC(=O)COC(=O)NCc1ccccc1:

- COC(=O)COC(=[OH+])NCc1ccccc1: O | 902.4
- COC(=O)C[OH+]C(=O)NCc1ccccc1: O | 798.9